# Bond strengths (calculated, gas phase, 298.15 K, ±0.5 kcal/mol)

## FC(F)C1NCCO1

bond: radicals formed; bond dissociation enthalpy (kcal/mol)
C-F: [F] (fluorine atom) + F[CH]C1NCCO1; 120.3
C-C: F[CH]F + [CH]1NCCO1; 88.7
C-H: F[C](F)C1NCCO1 + [H] (hydrogen atom); 102.3
C-H: FC(F)[C]1NCCO1 + [H] (hydrogen atom); 92.4
N-H: FC(F)C1[N]CCO1 + [H] (hydrogen atom); 94.2
C-H: FC(F)C1N[CH]CO1 + [H] (hydrogen atom); 94.0
C-H: FC(F)C1NC[CH]O1 + [H] (hydrogen atom); 95.2

## N#Cc1cc(O)n[nH]1

C-C: [C]#N + Oc1c[c][nH]n1; 137.5
C-O: N#Cc1c[c]n[nH]1 + [OH] (hydroxyl radical); 118.0
C-H: N#Cc1[c]c(O)n[nH]1 + [H] (hydrogen atom); 123.1
O-H: N#Cc1cc([O])n[nH]1 + [H] (hydrogen atom); 90.5
N-H: N#CC1=CC(O)=N[N]1 + [H] (hydrogen atom); 98.8

## CC(=O)OC(C)C#N

C-C: [CH3] (methyl radical) + CC(C#N)O[C]=O; 96.0
C-O: C[C]=O (acetyl radical) + CC([O])C#N; 100.9
C-O: CC([O])=O + C[CH]C#N; 77.2
C-C: CC(=O)O[CH]C#N + [CH3] (methyl radical); 82.5
C-C: C[CH]OC(C)=O + [C]#N; 114.1
C-H: [CH2]C(=O)OC(C)C#N + [H] (hydrogen atom); 98.6
C-H: C[C](C#N)OC(C)=O + [H] (hydrogen atom); 92.1
C-H: [CH2]C(C#N)OC(C)=O + [H] (hydrogen atom); 103.9